Calculated positions (Å), relaxed positions (Å), forces (eV/Å, ±0.009) and work on the way back, half of force times distance (eV), a distorted molecule. Atoms in the order of the SMILES, hydrogens last

COC(=O)/C=C(/C(F)F)C1CC1

{"atoms": ["C", "O", "C", "O", "C", "C", "C", "F", "F", "C", "C", "C", "H", "H", "H", "H", "H", "H", "H", "H", "H", "H"],
 "positions": [[3.023, 1.572, 2.272], [1.673, 1.151, 2.202], [1.25, 0.758, 0.965], [1.926, 0.769, 0.001], [-0.153, 0.328, 1.045], [-0.892, -0.162, 0.069], [-2.328, -0.522, 0.356], [-2.558, -1.848, 0.059], [-2.692, -0.353, 1.661], [-0.405, -0.278, -1.355], [-0.41, -1.645, -2.013], [-1.375, -0.592, -2.455], [3.177, 2.441, 1.56], [3.233, 1.88, 3.259], [3.722, 0.768, 1.933], [-0.61, 0.435, 2.065], [-3.031, 0.077, -0.258], [0.382, 0.345, -1.551], [-0.788, -2.474, -1.5], [0.51, -1.857, -2.654], [-2.421, -0.805, -2.243], [-1.187, -0.085, -3.419]],
 "relaxed_positions": [[3.038, 1.574, 2.227], [1.672, 1.15, 2.199], [1.238, 0.754, 0.989], [1.94, 0.76, 0.005], [-0.174, 0.333, 1.084], [-0.908, -0.139, 0.064], [-2.346, -0.496, 0.339], [-2.566, -1.809, 0.04], [-2.679, -0.332, 1.639], [-0.439, -0.276, -1.331], [-0.382, -1.63, -2.008], [-1.369, -0.61, -2.473], [3.186, 2.416, 1.556], [3.23, 1.863, 3.253], [3.691, 0.761, 1.926], [-0.616, 0.419, 2.064], [-3.035, 0.098, -0.26], [0.389, 0.37, -1.569], [-0.767, -2.477, -1.463], [0.492, -1.82, -2.612], [-2.409, -0.807, -2.263], [-1.185, -0.098, -3.405]],
 "forces": [[0.891, 0.344, -2.64], [-0.368, -0.297, -0.146], [-1.122, 0.08, 2.025], [1.655, 0.123, -1.857], [-0.439, 0.498, 2.678], [-0.169, -0.234, -1.428], [-0.738, -0.027, -0.208], [0.154, 0.483, 0.118], [0.375, -0.051, -0.511], [-2.554, -1.68, 1.753], [2.314, 0.854, -1.875], [-0.051, 0.128, -1.146], [-0.113, -0.926, 0.86], [0.018, 0.155, 1.031], [-0.637, 0.564, 0.406], [0.556, -0.167, -1.181], [0.408, -0.335, 0.344], [1.725, 1.22, -0.627], [-0.45, -0.891, 0.76], [-1.542, 0.301, 0.926], [0.308, 0.264, 0.008], [-0.22, -0.409, 0.708]],
 "work": [[0.066], [0.001], [0.031], [0.007], [0.058], [0.002], [0.008], [0.008], [0.008], [0.063], [0.034], [0.009], [0.009], [-0.004], [0.006], [0.0], [-0.005], [0.027], [0.011], [0.039], [0.002], [0.007]]}

Sum of the work: 0.387 eV. Energy above the relaxed shape: 0.391 eV